Reaction enthalpies from bond strengths, computed (gas phase, 298.15 K, bond dissociation enthalpies in kJ/mol, ±2 kJ/mol)

CS(=O)(=O)c1cccnc1[N+](=O)[O-] + chloromethane (CCl) -> methane (C) + O=[N+]([O-])c1ncccc1S(=O)(=O)CCl; broken H-C in CS(=O)(=O)c1cccnc1[N+](=O)[O-] 436.7, C-Cl in chloromethane (CCl) 349.7; formed H-C in methane (C) 438.0, C-Cl in O=[N+]([O-])c1ncccc1S(=O)(=O)CCl 344.0; ΔH 786.4 - 782.0 = 4.4 kJ/mol

C=CC1CCCCC1CN + chloromethane (CCl) -> ethylamine (CCN) + C=CC1CCCCC1Cl; broken C-C in C=CC1CCCCC1CN 341.6, C-Cl in chloromethane (CCl) 349.7; formed C-C in ethylamine (CCN) 345.1, C-Cl in C=CC1CCCCC1Cl 359.3; ΔH 691.3 - 704.4 = -13.1 kJ/mol